Tautomers, computed (isolated molecules, 298.15 K, ±2 kJ/mol)

tautomer A,tautomer B,ΔH (A to B) (kJ/mol),ΔG (A to B) (kJ/mol)
[O-][N+](O)=C=CC(O)Cc1ccccc1,O=[N+]([O-])C=CC(O)Cc1ccccc1,-164,-161
[O-][N+](O)=C=CC(O)c1cccs1,O=[N+]([O-])C=CC(O)c1cccs1,-162,-159
C#CC(C=CC(=C)O)OC=C,C#CC(C=CC(C)=O)OC=C,-45,-47
C#CC(C=CC=C(C)O)OC=C,C#CC(C=CCC(C)=O)OC=C,-27,-30
C#CC(CC=CC(=C)O)OC=C,C#CC(C=CCC(C)=O)OC=C,-30,-34
C#CC(C=CCC(=C)O)OC=C,C#CC(C=CCC(C)=O)OC=C,-50,-53
C#CC(CC=CC(C)=O)OC=C,C#CC(C=CCC(C)=O)OC=C,13,12
C#CCC(CC=N)OC=C,C#CCC(C=CN)OC=C,2,2
C#CCC(CC=NC(=C)O)OC=C,C#CCC(C=CNC(C)=O)OC=C,-94,-96
C#CCC(C=CN=C(C)O)OC=C,C#CCC(C=CNC(C)=O)OC=C,-55,-52
C#CCC(CC=NC(C)=O)OC=C,C#CCC(C=CNC(C)=O)OC=C,-34,-34
C#CCC(C=CNC(=C)O)OC=C,C#CCC(C=CNC(C)=O)OC=C,-97,-100
C=CC=CC(=CO)OC=C,C=CC=CC(C=O)OC=C,4,1
C=COC(C=O)=CC=CC,C=CC=CC(C=O)OC=C,33,34
C=COC(C=CC#N)C=C(O)O,C=COC(C=CC#N)CC(=O)O,-96,-95